Geometry, calculated (isolated molecules, Å, at the energy minimum)

C1=C[C@H]2[C@@H]1[C@@H]2[C@@H]1CO1, C7H8O

Rotational constants (GHz): 6.693, 1.382, 1.321

16
C7H8O
H 1.1182 -3.1965 0.3710
H 1.4039 -1.8952 -2.1353
C 0.7080 -0.8906 0.7737
C -1.1942 2.1729 -0.1025
H 1.0444 -0.5048 1.7225
H -1.2031 -1.0025 -0.3753
H -1.8642 0.7462 1.4153
H -1.9813 2.8823 0.1160
C 0.8688 -0.1912 -0.5666
H -0.7766 2.2062 -1.1009
C 1.1208 -2.1611 0.0636
C 1.2580 -1.5441 -1.1246
C -0.5000 -0.3043 0.0655
H 1.3490 0.7622 -0.7119
C -1.1185 0.9190 0.6462
O -0.2330 2.0015 0.9433

OC[C@@H]1CC[C@@H]1OC(F)(F)F, C6H9F3O2

Rotational constants (GHz): 1.887, 0.772, 0.683

20
C6H9F3O2
H 0.3715 2.7498 -0.4673
H -0.2084 0.8764 2.5789
C 0.4716 0.7963 0.5597
H -1.6579 -0.8701 0.9468
O -1.6117 -0.0960 1.5130
C -0.2391 0.1736 1.7471
H 0.2854 -0.7334 2.0568
C 0.3099 0.0329 -0.7720
F 0.2857 -3.4456 -0.5299
F 1.7449 -2.0568 0.2436
C 0.8296 -2.2561 -0.7154
C -0.2937 1.9730 -0.0991
H -1.0767 2.4183 0.5083
F 1.4947 -2.2756 -1.8748
O -0.1411 -1.3359 -0.6950
H -1.7619 0.6183 -0.9899
H 1.5054 0.9931 0.8443
H -0.7340 1.3513 -2.2453
H 1.2004 0.0749 -1.3958
C -0.7745 1.0117 -1.2140

CC(=O)Nc1nsc2c(C)nc3ccc(Cl)nc3c12, C12H9ClN4OS

Rotational constants (GHz): 0.351, 0.303, 0.163

28
C12H9ClN4OS
H -1.2289 -0.1254 4.2358
N 0.1095 -0.7100 -2.4523
S -0.9281 -1.9014 -1.9481
N 1.2855 1.1548 -1.5584
C 0.8121 1.9230 2.4825
C -0.9632 -1.3783 -0.3178
N 0.7496 1.4224 1.2769
H -1.9589 -3.9606 0.2427
Cl 1.8175 3.3091 2.7010
H -2.9903 -3.3923 1.5723
C 1.9681 1.6768 -2.6533
H 2.1572 -0.0370 -3.9200
O 2.6531 2.6615 -2.4832
C 0.1244 1.4172 3.6016
C 1.8267 0.9974 -3.9823
H 2.4281 1.5496 -4.6960
C -0.0372 0.3325 1.0987
H 0.2355 1.8970 4.5609
C -2.5430 -3.1207 0.6216
C -0.6724 0.3149 3.4211
H 0.7848 0.9725 -4.2931
H 1.4334 1.6591 -0.6898
C 0.4415 0.0747 -1.4542
H -3.3315 -2.9163 -0.1043
C -0.1521 -0.2657 -0.1849
C -0.7739 -0.2655 2.1429
N -1.5740 -1.3707 1.9813
C -1.6736 -1.9186 0.7982

C=C[C@@H](COC)S/C=C\C(=O)OC, C9H14O3S

Rotational constants (GHz): 1.995, 0.260, 0.237

27
C9H14O3S
C -0.7139 1.2619 -0.2963
S 0.5585 0.1045 -0.4861
C 1.7674 -1.5335 1.2474
C 0.5809 -0.5692 1.2197
O 2.0405 -1.9861 2.5535
C -0.7189 -1.2112 1.5616
H 0.7937 0.2476 1.9106
H 0.4259 -3.2818 2.7791
O 0.2998 1.4050 -2.9684
C -1.1608 2.1097 -1.2390
C 1.5160 -3.2684 2.8331
H 2.6542 -1.0070 0.8920
H -2.4383 -1.3052 2.7780
H 1.8242 -3.5214 3.8436
H -0.8104 2.1677 -5.2034
H -1.1783 1.2697 0.6819
H 1.9185 -4.0119 2.1398
H 0.4013 3.3454 -4.6775
H 1.5806 -2.3757 0.5720
C -0.6612 3.1169 -4.6952
O -1.1797 3.0557 -3.3639
H -1.2041 0.0009 3.2146
H -1.0280 -2.0307 0.9205
C -1.4984 -0.8159 2.5680
C -0.5918 2.1296 -2.5851
H -1.2158 3.9072 -5.1879
H -1.9619 2.7962 -1.0125

CS(=O)(=O)[C@@](Sc1cccnc1)(c1ccnc(N)c1)C(F)(F)F, C13H12F3N3O2S2

Rotational constants (GHz): 0.410, 0.179, 0.163

35
C13H12F3N3O2S2
H 2.0312 -0.0873 2.2313
H -1.3237 -0.9451 -3.5219
H 2.1451 -1.8700 2.3115
S -1.2943 0.3996 -0.9283
O 0.7185 -2.4269 -0.0373
H 2.9321 -0.9968 0.9663
N -3.0917 -3.1801 -0.8898
C 0.7748 1.4651 0.4148
N -0.6519 3.4274 3.1597
C -1.8075 -1.5776 -2.7923
F 1.3841 1.1129 -2.3570
C -2.5335 -2.0191 -0.5484
H -2.3535 -3.1342 -4.1753
O -0.4864 -1.1324 1.7043
H -1.3019 2.7599 3.5333
C 1.3582 0.0128 -1.6048
H -3.4539 -4.4995 -2.4205
C 2.0941 -1.0040 1.6538
H -0.2483 4.0587 3.8295
H 2.6876 1.9594 -0.5106
F 0.9688 -0.9865 -2.3810
C -1.8667 -1.1933 -1.4561
C -2.3802 -2.7872 -3.1528
C 0.2221 2.9810 2.1983
C -0.1029 1.8669 1.4091
F 2.6251 -0.2472 -1.2372
H -1.0191 1.3253 1.5885
H -2.6053 -1.7270 0.4901
C 1.9542 2.2009 0.2387
S 0.5874 -1.2516 0.7648
C -3.0000 -3.5497 -2.1694
H 3.0754 3.8725 0.9580
C 2.1735 3.2851 1.0715
C 0.4438 0.2072 -0.3815
N 1.3447 3.6810 2.0406

CSC[C@@H](C=O)CN, C5H11NOS

Rotational constants (GHz): 3.002, 1.016, 0.843

19
C5H11NOS
H 1.3529 -1.5854 1.1611
C 0.1761 0.6769 2.2721
H 1.3289 0.4205 -0.9525
C 1.3277 0.1454 0.1023
H 2.2673 0.5016 0.5352
O 0.9629 -0.0126 2.8768
C 0.1793 0.8802 0.7768
H -1.9759 1.0161 0.8222
H -0.6243 1.2119 2.8166
C -1.1037 -0.5429 -2.3406
H 1.8194 -1.7759 -0.3830
H -1.7502 -1.3434 -1.9896
H -0.0658 -0.8318 -2.2071
C -1.2066 0.5117 0.2363
H 0.3136 1.9576 0.6235
S -1.4879 0.9961 -1.4836
H -1.3002 -0.3621 -3.3949
H -1.3670 -0.5623 0.3176
N 1.1533 -1.3014 0.2106